Relaxed molecules: calculated positions (Å); atoms in the order of the SMILES, hydrogens last

C1: at (-2.23, 0.74, -1.84)
C2: at (-1.91, 0.37, -0.60)
C3: at (-0.55, 0.27, -0.07)
C4: at (-0.42, -0.09, 1.22)
O5: at (0.77, -0.15, 1.86)
C6: at (0.68, -0.61, 3.20)
C7: at (0.59, 0.61, -0.95)
C8: at (0.94, -0.30, -2.09)
C9: at (1.86, -0.19, -0.92)
H10: at (-1.47, 0.99, -2.57)
H11: at (-3.26, 0.81, -2.15)
H12: at (-2.71, 0.13, 0.10)
H13: at (-1.29, -0.33, 1.82)
H14: at (1.68, -0.60, 3.61)
H15: at (0.28, -1.63, 3.24)
H16: at (0.03, 0.04, 3.79)
H17: at (0.70, 1.67, -1.15)
H18: at (0.35, -1.20, -2.19)
H19: at (1.24, 0.15, -3.03)
H20: at (1.90, -1.02, -0.23)
H21: at (2.79, 0.34, -1.05)

Bonds of each atom but hydrogen, with their lengths:
C1: C2 1.33, H10 1.08, H11 1.08
C2: C1 1.33, C3 1.46, H12 1.09
C3: C2 1.46, C4 1.35, C7 1.48
C4: C3 1.35, O5 1.35, H13 1.08
O5: C4 1.35, C6 1.42
C6: O5 1.42, H14 1.08, H15 1.10, H16 1.09
C7: C3 1.48, C8 1.50, C9 1.50, H17 1.08
C8: C7 1.50, C9 1.49, H18 1.08, H19 1.08
C9: C7 1.50, C8 1.49, H20 1.08, H21 1.08

Double bonds: C1=C2, C3=C4

SMILES: C=C/C(=C/OC)C1CC1

N1: at (-4.15, 1.22, 3.68)
C2: at (-3.38, 0.71, 2.97)
C3: at (-2.44, 0.08, 2.09)
C4: at (-2.79, -0.17, 0.76)
C5: at (-1.87, -0.78, -0.08)
C6: at (-0.61, -1.15, 0.38)
C7: at (0.40, -1.78, -0.54)
C8: at (1.50, -0.76, -0.84)
O9: at (2.50, -0.72, -0.17)
C10: at (1.24, 0.19, -1.98)
C11: at (2.25, 1.31, -2.06)
N12: at (2.15, 2.16, -0.88)
C13: at (-0.27, -0.89, 1.71)
C14: at (-1.18, -0.28, 2.56)
H15: at (-3.77, 0.11, 0.40)
H16: at (-2.14, -0.98, -1.11)
H17: at (0.87, -2.64, -0.06)
H18: at (-0.08, -2.10, -1.47)
H19: at (1.23, -0.40, -2.90)
H20: at (0.23, 0.60, -1.86)
H21: at (2.03, 1.92, -2.94)
H22: at (3.25, 0.88, -2.20)
H23: at (2.68, 3.01, -1.01)
H24: at (2.56, 1.68, -0.09)
H25: at (0.71, -1.16, 2.07)
H26: at (-0.91, -0.08, 3.59)

Bonds of each atom but hydrogen, with their lengths:
N1: C2 1.16
C2: N1 1.16, C3 1.43
C3: C2 1.43, C4 1.40, C14 1.39
C4: C3 1.40, C5 1.39, H15 1.08
C5: C4 1.39, C6 1.39, H16 1.08
C6: C5 1.39, C7 1.50, C13 1.40
C7: C6 1.50, C8 1.53, H17 1.09, H18 1.09
C8: C7 1.53, O9 1.20, C10 1.51
O9: C8 1.20
C10: C8 1.51, C11 1.51, H19 1.09, H20 1.10
C11: C10 1.51, N12 1.46, H21 1.09, H22 1.10
N12: C11 1.46, H23 1.01, H24 1.01
C13: C6 1.40, C14 1.39, H25 1.08
C14: C3 1.39, C13 1.39, H26 1.08

Double bond: C8=O9
Triple bond: N1#C2
Aromatic bonds: C3:C4, C3:C14, C4:C5, C5:C6, C6:C13, C13:C14

SMILES: N#Cc1ccc(CC(=O)CCN)cc1